Torsional energies of S=C=NCc1ccncc1 (computed, gas phase, the rest relaxed at each angle, atoms numbered as in the SMILES, hydrogens last, ±0.4 kJ/mol):

N3-C4-C5-C6 angle (degrees)  torsional energy (kJ/mol)
-165                         0.0
-150                         0.2
-135                         0.5
-120                         0.6
-105                         1.1
-90                          1.6
-75                          1.1
-60                          0.6
-45                          0.5
-30                          0.2
-15                          0.0
0                            0.1
15                           0.0
30                           0.2
45                           0.5
60                           0.6
75                           1.1
90                           1.6
105                          1.1
120                          0.6
135                          0.5
150                          0.2
165                          0.0
180                          0.0